**Isomers (calculated, isolated molecules, 298.15 K, ±0.3 kcal/mol)**

**C4H10O2S**

isomer: ΔH relative to the lowest isomer listed (kcal/mol)
CSCC(C)(O)O: 0.0
CC[C@@](O)(S)OC: 14.0

**C14H16O2**

CC(=O)Oc1cccc(/C=C/CC2CC2)c1: 0.0
CC(=O)Oc1cccc(/C=C\CC2CC2)c1: 1.2